## Computed reaction thermochemistry (gas phase, 298.15 K, ±4 kJ/mol)

reaction: type | ΔH (kJ/mol)
O=C(OC12CCCCC1CCN2)c1nnc[nH]1 + nitric acid, O[N+](=O)[O-] = O=C(OC12CCCCC1CCN2)c1nnc([N+](=O)[O-])[nH]1 + water, O: nitration of the aromatic ring with nitric acid | -83.4
O=C(OC12CCCCC1CCN2)c1nnc[nH]1 + chlorine, ClCl = O=C(OC12CCCCC1CCN2)c1nnc(Cl)[nH]1 + hydrogen chloride, Cl: chlorination of the aromatic ring | -107.5
O=C(OC12CCCSC1CC2)C1CCCCC1 + hydrogen, [H][H] = CCC1SCCCC1OC(=O)C1CCCCC1: opening of the four-membered ring with hydrogen | -139.3
O=C(OC12CCCSC1CC2)C1CCCCC1 + water, O = carboxycyclohexane, O=C(O)C1CCCCC1 + OC12CCCSC1CC2: hydrolysis of the C(=O)-O bond | 7.2
O=C(OC12CNCCCC1CCS2)c1noc(OC(F)(F)F)n1 + water, O = O=C(O)c1noc(OC(F)(F)F)n1 + OC12CNCCCC1CCS2: hydrolysis of the C(=O)-O bond | 9.6
O=C(OC12CNCCCC1CCS2)c1noc(OC(F)(F)F)n1 + hydrogen peroxide, OO = O=C(OC12CNCCCC1CCS2=O)c1noc(OC(F)(F)F)n1 + water, O: oxidation of the sulfur atom with hydrogen peroxide | -206.8
O=C(OC1CCC(F)C1)C1CCCCCc2[nH]cnc21 + chlorine, ClCl = O=C(OC1CCC(F)C1)C1CCCCC(Cl)c2[nH]cnc21 + hydrogen chloride, Cl: chlorination of a saturated carbon | -127.5
O=C(OC1CCC(F)C1)C1CCCCCc2[nH]cnc21 + nitric acid, O[N+](=O)[O-] = O=C(OC1CCC(F)C1)C1CCCCCc2[nH]c([N+](=O)[O-])nc21 + water, O: nitration of the aromatic ring with nitric acid | -117.4